**Acidities (computed, gas phase, 298.15 K, from a machine-learned potential, ±3 kJ/mol)**

**CC(=O)OCCc1ccc(C(F)(F)F)cc1**

{"ion_formed": "[CH2-]C(=O)OCCc1ccc(C(F)(F)F)cc1", "atom": "C", "deprotonation_enthalpy_kj_per_mol": 1518}

**CC(=O)c1cccc(C(=O)OCC(C)C)c1**

{"ion_formed": "[CH2-]C(=O)c1cccc(C(=O)OCC(C)C)c1", "atom": "C", "deprotonation_enthalpy_kj_per_mol": 1499}